Electron affinities of radicals, calculated (gas phase, 298.15 K, ±0.03 eV)

radical,anion,electron affinity (eV)
CS(=O)(=O)[CH]NC(=O)CCS(C)(=O)=O,CS(=O)(=O)[CH-]NC(=O)CCS(C)(=O)=O,2.371
CS(=O)(=O)[CH]CC(=O)NCS(C)(=O)=O,CS(=O)(=O)[CH-]CC(=O)NCS(C)(=O)=O,2.698
CS(=O)(=O)C[CH]C(=O)NCS(C)(=O)=O,CS(=O)(=O)C[CH-]C(=O)NCS(C)(=O)=O,2.805
[CH2]S(=O)(=O)CNC(=O)CCS(C)(=O)=O,[CH2-]S(=O)(=O)CNC(=O)CCS(C)(=O)=O,2.858
[CH2]S(=O)(=O)CCC(=O)NCS(C)(=O)=O,[CH2-]S(=O)(=O)CCC(=O)NCS(C)(=O)=O,2.974
CS(=O)(=O)CCC(=O)[N]CS(C)(=O)=O,CS(=O)(=O)CCC(=O)[N-]CS(C)(=O)=O,3.967